Computed reaction enthalpies from bond strengths (isolated molecules, 298.15 K, bond dissociation enthalpies in kcal/mol, ±0.4 kcal/mol):

CN(C)CCl + OO (hydrogen peroxide) → CN(CO)CCl + O (water): ΔH -65.4 kcal/mol
  broken: C-H in CN(C)CCl 94.6, O-O in OO (hydrogen peroxide) 50.1
  formed: C-O in CN(CO)CCl 91.5, H-O in O (water) 118.6